# Conformers, calculated (gas phase, atoms numbered as in the SMILES, hydrogens last, from a machine-learned potential, ±0.4 kJ/mol)

## CC(C)(C/C=N/O)[C@H]1CN1C=O

| conformer | shape | relative energy (kJ/mol) |
| --- | --- | --- |
| 1 | C1-C2-C4-C5 175°; C2-C4-C5-N6 -116°; C5-N6-O7-H22 176°; C1-C2-C8-C9 85°; C9-N10-C11-O12 37° | 0.0 |
| 2 | C1-C2-C4-C5 -59°; C2-C4-C5-N6 113°; C5-N6-O7-H22 -179°; C1-C2-C8-C9 96°; C9-N10-C11-O12 39° | 4.6 |
| 3 | C1-C2-C4-C5 -177°; C2-C4-C5-N6 -109°; C5-N6-O7-H22 179°; C1-C2-C8-C9 -21°; C9-N10-C11-O12 38° | 5.1 |
| 4 | C1-C2-C4-C5 -177°; C2-C4-C5-N6 -112°; C5-N6-O7-H22 179°; C1-C2-C8-C9 -31°; C9-N10-C11-O12 135° | 16.5 |
| 5 | C1-C2-C4-C5 70°; C2-C4-C5-N6 -109°; C5-N6-O7-H22 179°; C1-C2-C8-C9 100°; C9-N10-C11-O12 -37° | 16.7 |

## C[C@H]1C[C@H](C(F)F)C[C@H](C(F)F)[C@H]1C(=O)O

| conformer | shape | relative energy (kJ/mol) |
| --- | --- | --- |
| 1 | C3-C4-C5-F6 60°; C8-C9-C10-F11 -63°; C9-C13-C14-O15 15°; C13-C14-O16-H30 -178°; C1 on C2 axial; C5 on C4 equatorial; C10 on C9 equatorial; C14 on C13 equatorial | 0.0 |
| 2 | C3-C4-C5-F6 -58°; C8-C9-C10-F11 57°; C9-C13-C14-O15 -159°; C13-C14-O16-H30 177°; C1 on C2 axial; C5 on C4 equatorial; C10 on C9 equatorial; C14 on C13 equatorial | 8.2 |
| 3 | C3-C4-C5-F6 -58°; C8-C9-C10-F11 -178°; C9-C13-C14-O15 44°; C13-C14-O16-H30 -178°; C1 on C2 axial; C5 on C4 equatorial; C10 on C9 equatorial; C14 on C13 equatorial | 12.3 |
| 4 | C3-C4-C5-F6 179°; C8-C9-C10-F11 62°; C9-C13-C14-O15 -142°; C13-C14-O16-H30 180°; C1 on C2 axial; C5 on C4 equatorial; C10 on C9 equatorial; C14 on C13 equatorial | 14.9 |
| 5 | C3-C4-C5-F6 -178°; C8-C9-C10-F11 -178°; C9-C13-C14-O15 43°; C13-C14-O16-H30 -179° | 17.8 |

## C[C@H]1C[C@H](C(F)F)C[C@H](C(F)F)[C@@H]1C(=O)O

| conformer | shape | relative energy (kJ/mol) |
| --- | --- | --- |
| 1 | C3-C4-C5-F6 61°; C8-C9-C10-F11 177°; C9-C13-C14-O15 -65°; C13-C14-O16-H30 -180°; C1 on C2 axial; C5 on C4 equatorial; C10 on C9 equatorial; C14 on C13 axial | 0.0 |
| 2 | C3-C4-C5-F6 -59°; C8-C9-C10-F11 68°; C9-C13-C14-O15 -151°; C13-C14-O16-H30 177°; C1 on C2 axial; C5 on C4 equatorial; C10 on C9 equatorial; C14 on C13 axial | 1.9 |
| 3 | C3-C4-C5-F6 -58°; C8-C9-C10-F11 176°; C9-C13-C14-O15 -64°; C13-C14-O16-H30 -180°; C1 on C2 axial; C5 on C4 equatorial; C10 on C9 equatorial; C14 on C13 axial | 5.6 |
| 4 | C3-C4-C5-F6 177°; C8-C9-C10-F11 -51°; C9-C13-C14-O15 105°; C13-C14-O16-H30 178°; C1 on C2 axial; C5 on C4 equatorial; C10 on C9 equatorial; C14 on C13 axial | 8.5 |
| 5 | C3-C4-C5-F6 -179°; C8-C9-C10-F11 70°; C9-C13-C14-O15 -36°; C13-C14-O16-H30 178° | 10.8 |

## C[C@H]1C[C@H](C(F)F)C[C@@H](C(F)F)[C@H]1C(=O)O

| conformer | shape | relative energy (kJ/mol) |
| --- | --- | --- |
| 1 | C3-C4-C5-F6 -69°; C8-C9-C10-F11 179°; C9-C13-C14-O15 42°; C13-C14-O16-H30 -179°; C1 on C2 equatorial; C5 on C4 axial; C10 on C9 equatorial; C14 on C13 axial | 0.0 |
| 2 | C3-C4-C5-F6 174°; C8-C9-C10-F11 -178°; C9-C13-C14-O15 -135°; C13-C14-O16-H30 178°; C1 on C2 equatorial; C5 on C4 axial; C10 on C9 equatorial; C14 on C13 axial | 7.9 |
| 3 | C3-C4-C5-F6 59°; C8-C9-C10-F11 -71°; C9-C13-C14-O15 136°; C13-C14-O16-H30 -179°; C1 on C2 axial; C5 on C4 equatorial; C10 on C9 axial; C14 on C13 equatorial | 12.7 |
| 4 | C3-C4-C5-F6 59°; C8-C9-C10-F11 36°; C9-C13-C14-O15 151°; C13-C14-O16-H30 -176°; C1 on C2 axial; C5 on C4 equatorial; C10 on C9 axial; C14 on C13 equatorial | 15.9 |
| 5 | C3-C4-C5-F6 57°; C8-C9-C10-F11 176°; C9-C13-C14-O15 40°; C13-C14-O16-H30 -179° | 16.9 |